# Calculated geometry (isolated molecules, Å, at the energy minimum)

## C[C@@]1(O)[C@@H](N)[C@@H]1CN[C@H]1CC[C@@H]2CCC[C@H]21, C13H24N2O

40
C13H24N2O
H -0.960 -0.213 -0.888
H -3.119 0.381 1.232
H -3.705 -2.838 -0.626
N -4.442 -1.350 1.370
H -0.800 0.255 1.572
O -1.909 -0.014 -0.962
C 2.780 -1.132 -0.125
C 2.208 0.993 -1.071
H -2.070 -2.512 1.287
H 2.321 2.709 -2.439
C 1.675 -0.472 0.753
C -3.235 -0.671 0.988
H -0.310 -1.215 2.402
H 1.342 0.618 -1.629
C -0.654 -0.816 1.439
H 0.495 3.544 -1.163
H 2.349 -1.970 -0.675
C 1.294 3.159 -0.532
C 0.743 2.083 0.449
H 3.581 -1.536 0.492
H -4.563 -1.324 2.373
H -0.200 1.691 0.071
H 4.237 0.382 -0.734
H -2.373 -2.583 -1.775
H 3.504 -0.462 -2.097
N 0.359 -1.002 0.390
H 1.705 4.009 0.013
H 2.698 1.377 0.949
C 1.820 1.009 0.399
C -3.158 -2.093 -1.199
H 3.392 2.784 -1.045
C 2.402 2.467 -1.381
H 0.448 -1.997 0.216
C 3.307 -0.053 -1.108
H 0.566 2.488 1.445
C -1.947 -1.468 1.027
C -2.557 -1.061 -0.291
H -5.249 -0.902 0.956
H 1.869 -0.652 1.818
H -3.843 -1.614 -1.899

Rotational constants (GHz): 0.980, 0.287, 0.265

## C[C@@]1(O)[C@H](CN[C@@H]2CC[C@@H]3CCC[C@H]32)[C@@H]1N, C13H24N2O

40
C13H24N2O
C 0.583 1.777 -0.624
H 1.798 0.007 1.065
C 1.156 -1.882 1.826
H 2.510 -2.684 4.928
C -1.730 -0.341 -2.838
H 1.631 1.956 -0.862
H -2.310 -1.179 -2.453
C 2.421 -2.897 3.863
C 1.328 -0.905 0.698
H -0.498 0.158 3.949
H 0.896 -0.063 -1.754
C 1.879 -1.703 3.143
H -2.398 0.513 -4.743
H -0.521 0.187 2.296
H -3.666 0.442 -3.541
H 0.983 -2.908 1.525
H 3.407 -3.157 3.480
H 0.197 3.627 -1.774
H -0.922 -0.750 -3.448
H 0.472 1.896 0.454
H -0.136 1.681 -3.245
H 2.046 0.168 3.328
C -0.341 2.756 -1.404
C 0.398 -1.446 3.067
H -2.188 2.780 -4.045
H -1.918 0.752 -0.997
H -0.433 -1.399 -0.178
N 0.027 -0.054 3.114
C -2.237 2.077 -3.215
H -0.271 -2.171 3.516
C -0.916 1.868 -2.495
C 0.160 0.335 -1.035
H 2.009 -1.328 -0.053
H -2.981 2.450 -2.508
O 2.674 -0.572 3.312
C -1.152 0.561 -1.760
N 0.031 -0.547 0.118
H 1.763 -3.755 3.730
H -1.148 3.112 -0.760
C -2.604 0.638 -3.681

Rotational constants (GHz): 1.381, 0.215, 0.204

## NCC(N)=O, C2H6N2O

11
C2H6N2O
H -1.293 -1.823 0.509
H 0.542 -1.194 -1.214
O 1.885 0.934 -0.745
H 0.925 -1.332 0.491
N 0.032 1.526 0.426
C 0.827 0.644 -0.217
N -1.088 -0.894 0.171
H 0.347 2.470 0.537
H -1.697 -0.728 -0.619
H -0.792 1.185 0.889
C 0.313 -0.788 -0.228

Rotational constants (GHz): 9.719, 4.031, 2.960